## (BeF2)4 clusters (machine-learned potential, ±0.05 eV), calculated

| isomer | shape | neighbours per atom | relative energy (eV) |
| --- | --- | --- | --- |
| A | long | 2.3 | 0.0 |
| B | compact | 2.2 | 0.4 |
| C | flattened | 2.0 | 0.6 |
| D | flattened | 2.2 | 0.6 |
| E | long | 2.5 | 1.0 |

Isomer A (Å):
F (1.87, 2.09, 3.47); F (0.12, 0.75, -0.77); Be (-0.63, -0.61, -0.91); F (-0.15, -1.64, -1.98); F (-0.42, -0.93, 0.60); Be (0.33, 0.42, 0.74); F (-0.16, 1.45, 1.82); F (1.77, 0.44, 1.34); F (-2.19, -2.29, -3.61); Be (-1.58, -1.64, -2.56); F (-2.07, -0.62, -1.50); Be (1.27, 1.45, 2.40)

Neighbours:
Be: 2 with 4 F, 2 with 3 F
F: 6 with 2 Be, 2 with 1 Be

Isomer B (Å):
12
Be4F8
F      -1.808      0.492     -0.979
Be     -1.081     -0.162      0.266
F      -1.038     -1.529      0.460
F      -1.024      2.735     -1.991
F      -0.492      0.987      1.025
Be     -0.723      2.582      1.184
F       0.261      3.182      0.047
F       0.941      4.423     -2.176
Be      0.182      3.572     -1.397
F      -2.145      2.651      0.243
Be     -1.841      1.975     -1.012
F      -0.778      3.164      2.452

Neighbours:
Be: 3 with 3 F, 1 with 4 F
F: 5 with 2 Be, 3 with 1 Be

Isomer C (Å):
Be (1.76, -1.40, -0.98); F (-1.37, -0.08, -3.24); F (0.22, 0.95, 1.16); Be (-0.80, -0.24, -1.99); F (0.49, -1.00, -1.71); F (2.54, -2.51, -1.26); Be (1.73, 0.73, 1.11); F (2.67, 1.48, 1.78); F (2.03, -0.41, 0.14); F (-1.31, 0.37, -0.70); Be (-1.24, 0.84, 0.75); F (-2.32, 1.07, 1.57)

Neighbours:
Be: 4 with 3 F
F: 4 with 1 Be, 4 with 2 Be

* * *

## (CsCl)8 clusters (from a machine-learned potential, ±0.5 kcal/mol)

isomer  shape    neighbours per atom  relative energy (kcal/mol)
A       long     3.5                  0
B       compact  3.5                  5
C       compact  3.6                  7
D       compact  3.5                  8

Isomer A (Å):
atom,x,y,z
Cs,4.727,2.356,-0.081
Cl,2.330,4.421,-0.725
Cs,2.032,5.272,2.376
Cl,-2.196,-0.404,0.040
Cs,-4.401,-2.792,0.494
Cl,-2.018,-4.818,1.298
Cs,0.308,-2.538,0.718
Cl,4.407,3.181,3.026
Cl,2.510,-0.026,0.339
Cs,0.018,2.068,-0.495
Cl,-0.160,2.867,2.760
Cs,-2.503,0.520,3.258
Cl,-4.589,-2.021,3.624
Cs,-2.232,-4.074,4.433
Cl,-0.056,-1.672,3.938
Cs,2.274,0.717,3.604

Neighbours:
Cl: 4 with 3 Cs, 4 with 4 Cs
Cs: 4 with 3 Cl, 4 with 4 Cl

Isomer B (Å):
atom,x,y,z
Cs,2.554,-3.251,-0.509
Cs,-0.856,0.214,-1.187
Cl,2.481,-0.346,-1.978
Cl,-2.543,-1.111,4.288
Cs,2.689,2.456,-3.654
Cl,3.624,3.981,-0.946
Cs,-2.849,1.759,2.888
Cl,3.636,-1.823,2.151
Cl,0.309,1.821,1.739
Cl,-0.311,3.133,-2.742
Cl,-3.865,0.221,0.293
Cs,0.610,-1.271,3.311
Cl,-0.501,-2.785,0.526
Cs,-3.577,-2.677,1.640
Cs,0.604,4.633,-0.087
Cs,3.594,1.179,0.801

Neighbours:
Cl: 5 with 3 Cs, 2 with 4 Cs, 1 with 5 Cs
Cs: 5 with 3 Cl, 2 with 4 Cl, 1 with 5 Cl

Isomer C (Å):
atom,x,y,z
Cs,-0.205,0.758,3.449
Cl,-2.405,0.753,-3.705
Cs,-1.085,-2.031,-2.601
Cl,0.356,-4.616,-1.041
Cl,1.980,-0.616,-2.851
Cl,-2.238,3.107,2.411
Cs,-2.849,2.108,-0.684
Cs,1.801,1.066,0.067
Cs,0.090,5.156,1.568
Cs,0.472,2.039,-4.191
Cl,0.103,3.625,-1.369
Cl,2.062,-1.711,2.042
Cl,-1.320,-0.618,0.479
Cs,-0.599,-3.515,1.789
Cl,2.067,2.953,2.746
Cs,3.116,-2.984,-0.833

Neighbours:
Cl: 4 with 3 Cs, 3 with 4 Cs, 1 with 5 Cs
Cs: 4 with 3 Cl, 3 with 4 Cl, 1 with 5 Cl

* * *

## (CsI)4 clusters (from a machine-learned potential, ±0.05 eV)

| isomer | shape | neighbours per atom | relative energy (eV) |
| --- | --- | --- | --- |
| A | round | 3.0 | 0.0 |
| B | long | 2.5 | 0.8 |
| C | compact | 2.8 | 0.9 |
| D | flattened | 2.5 | 1.1 |

Isomer A (Å):
Cs (0.02, 1.20, -2.29); I (1.28, 2.74, 0.76); I (-2.78, -0.29, -0.51); I (0.53, -1.81, 3.23); I (2.06, -1.78, -1.76); Cs (-1.47, 1.17, 2.56); Cs (3.25, -0.28, 1.34); Cs (-0.71, -3.23, 0.10)

Neighbours:
Cs: 4 with 3 I
I: 4 with 3 Cs

Isomer B (Å):
I (3.41, -0.08, 2.67); I (-2.42, -2.03, -0.09); Cs (2.83, 3.23, 1.74); Cs (-2.70, 1.40, -1.49); I (-2.54, -0.00, -4.80); I (-0.68, 2.74, 1.29); Cs (-0.12, -0.74, 2.44); Cs (-2.25, -3.21, -3.46)

Neighbours:
Cs: 2 with 2 I, 2 with 3 I
I: 2 with 2 Cs, 2 with 3 Cs

Isomer C (Å):
atom,x,y,z
Cs,1.628,-4.514,1.299
I,2.177,-1.056,0.808
Cs,2.209,2.731,0.363
I,0.074,2.862,3.237
I,-1.658,-3.456,0.543
I,0.691,2.099,-2.825
Cs,-0.224,-1.207,-2.105
Cs,-1.067,-0.413,2.688

Neighbours:
Cs: 3 with 3 I, 1 with 2 I
I: 2 with 2 Cs, 1 with 4 Cs, 1 with 3 Cs

* * *

## (MgO)2 clusters (from a machine-learned potential, ±0.05 eV)

| isomer | shape | neighbours per atom | relative energy (eV) |
| --- | --- | --- | --- |
| A | flat | 2.0 | 0.0 |
| B | straight | 1.5 | 1.3 |
| C | flat | 2.5 | 2.3 |
| D | flat | 2.0 | 3.7 |
| E | flat | 2.0 | 4.4 |
| F | flat | 1.5 | 4.9 |
| G | flat | 1.5 | 5.0 |
| H | straight | 1.5 | 5.3 |

Isomer A (Å):
4
Mg2O2
O      -0.401     -0.868      0.458
O      -0.572      1.113     -1.569
Mg      0.579      0.545     -0.233
Mg     -1.552     -0.300     -0.879

Neighbours:
Mg: 2 with 2 O
O: 2 with 2 Mg

Isomer B (Å):
4
Mg2O2
O      -0.792     -0.018      0.610
Mg      0.682      0.935      0.901
Mg     -2.270     -0.984      0.314
O       2.227      1.934      1.203

Neighbours:
Mg: 1 with 2 O, 1 with 1 O
O: 1 with 2 Mg, 1 with 1 Mg

Isomer C (Å):
O 1.451 -0.739 0.198
O 1.027 -0.442 1.722
Mg 2.068 -2.048 1.475
Mg 0.423 0.876 0.449

Neighbours:
Mg: 2 with 2 O
O: 2 with 2 Mg and 1 O

* * *

## GeO2 clusters by size (errors not measured)

| units | shape | neighbours per atom | binding energy per unit, from single units (kcal/mol) |
| --- | --- | --- | --- |
| 2 | flat | 2.0 | 34.2 |
| 3 | long | 2.2 | 50.3 |
| 4 | long | 2.3 | 58.3 |

* * *

## MoO3 clusters (±0.5 kcal/mol)

| isomer | shape | neighbours per atom | relative energy (kcal/mol) |
| --- | --- | --- | --- |
| A | flattened | 1.5 | 0 |
| B | flat | 1.5 | 7 |
| C | long | 2.0 | 88 |
| D | flat | 1.5 | 131 |

Isomer A (Å):
Mo 1.600 1.966 -0.140
O -0.045 1.971 -0.609
O 2.579 1.349 -1.400
O 1.811 1.043 1.285

Neighbours:
Mo: 1 with 3 O
O: 3 with 1 Mo

Isomer B (Å):
4
MoO3
O      -1.191     -0.660     -0.561
O      -0.646     -0.671      2.360
O       1.237      0.683      0.503
Mo     -0.199     -0.218      0.767

Neighbours:
Mo: 1 with 3 O
O: 3 with 1 Mo

Isomer C (Å):
O 0.480 0.957 -3.038
O 1.624 1.493 -2.366
O -0.779 2.813 -0.848
Mo 0.094 1.428 -1.233

Neighbours:
Mo: 1 with 3 O
O: 2 with 1 Mo and 1 O, 1 with 1 Mo